**Calculated bond dissociation enthalpies (gas phase, 298.15 K, ±0.02 eV)**

**CCc1ncc(Cl)cn1**

| bond | radicals formed | bond dissociation enthalpy (eV) |
| --- | --- | --- |
| C-C | [CH3] + [CH2]c1ncc(Cl)cn1 | 3.468 |
| C-C | [CH2]C + Clc1cn[c]nc1 | 4.452 |
| C-Cl | CCc1nc[c]cn1 + [Cl] | 4.203 |
| C-H | [CH2]Cc1ncc(Cl)cn1 + [H] | 4.435 |
| C-H | C[CH]c1ncc(Cl)cn1 + [H] | 3.815 |
| C-H | CCc1n[c]c(Cl)cn1 + [H] | 4.653 |

**CCc1ncc(N(C)C)cn1**

| bond | radicals formed | bond dissociation enthalpy (eV) |
| --- | --- | --- |
| C-C | [CH3] + [CH2]c1ncc(N(C)C)cn1 | 3.404 |
| C-C | [CH2]C + CN(C)c1cn[c]nc1 | 4.420 |
| C-N | CCc1nc[c]cn1 + C[N]C | 4.142 |
| C-N | CCc1ncc([N]C)cn1 + [CH3] | 3.047 |
| C-H | [CH2]Cc1ncc(N(C)C)cn1 + [H] | 4.427 |
| C-H | C[CH]c1ncc(N(C)C)cn1 + [H] | 3.783 |
| C-H | CCc1n[c]c(N(C)C)cn1 + [H] | 4.485 |
| C-H | [CH2]N(C)c1cnc(CC)nc1 + [H] | 3.933 |

**CCc1ncc(SC)cn1**

| bond | radicals formed | bond dissociation enthalpy (eV) |
| --- | --- | --- |
| C-C | [CH3] + [CH2]c1ncc(SC)cn1 | 3.425 |
| C-C | [CH2]C + CSc1cn[c]nc1 | 4.428 |
| C-S | CCc1nc[c]cn1 + C[S] | 3.781 |
| C-S | CCc1ncc([S])cn1 + [CH3] | 2.907 |
| C-H | [CH2]Cc1ncc(SC)cn1 + [H] | 4.429 |
| C-H | C[CH]c1ncc(SC)cn1 + [H] | 3.786 |
| C-H | CCc1n[c]c(SC)cn1 + [H] | 4.561 |
| C-H | [CH2]Sc1cnc(CC)nc1 + [H] | 4.089 |

**CN(C)c1cnc(C#N)nc1**

| bond | radicals formed | bond dissociation enthalpy (eV) |
| --- | --- | --- |
| C-N | [CH3] + C[N]c1cnc(C#N)nc1 | 3.174 |
| C-N | C[N]C + N#Cc1nc[c]cn1 | 4.293 |
| C-C | CN(C)c1cn[c]nc1 + [C]#N | 5.554 |
| C-H | [CH2]N(C)c1cnc(C#N)nc1 + [H] | 3.951 |
| C-H | CN(C)c1[c]nc(C#N)nc1 + [H] | 4.555 |

**CN(C)c1cnc(C(=O)O)nc1**

| bond | radicals formed | bond dissociation enthalpy (eV) |
| --- | --- | --- |
| C-N | [CH3] + C[N]c1cnc(C(=O)O)nc1 | 3.172 |
| C-N | C[N]C + O=C(O)c1nc[c]cn1 | 4.288 |
| C-C | CN(C)c1cn[c]nc1 + O=[C]O | 4.407 |
| C-O | CN(C)c1cnc([C]=O)nc1 + [OH] | 4.799 |
| C-H | [CH2]N(C)c1cnc(C(=O)O)nc1 + [H] | 3.949 |
| C-H | CN(C)c1[c]nc(C(=O)O)nc1 + [H] | 4.584 |
| O-H | CN(C)c1cnc(C([O])=O)nc1 + [H] | 4.750 |

**CN(C)c1cnc(C(F)(F)F)nc1**

| bond | radicals formed | bond dissociation enthalpy (eV) |
| --- | --- | --- |
| C-N | [CH3] + C[N]c1cnc(C(F)(F)F)nc1 | 3.172 |
| C-N | C[N]C + FC(F)(F)c1nc[c]cn1 | 4.258 |
| C-C | CN(C)c1cn[c]nc1 + F[C](F)F | 4.586 |
| C-F | CN(C)c1cnc([C](F)F)nc1 + [F] | 5.131 |
| C-H | [CH2]N(C)c1cnc(C(F)(F)F)nc1 + [H] | 3.951 |
| C-H | CN(C)c1[c]nc(C(F)(F)F)nc1 + [H] | 4.549 |

**CN(C)c1cnc(C2CC2)nc1**

| bond | radicals formed | bond dissociation enthalpy (eV) |
| --- | --- | --- |
| C-N | [CH3] + C[N]c1cnc(C2CC2)nc1 | 3.012 |
| C-N | C[N]C + [c]1cnc(C2CC2)nc1 | 4.140 |
| C-C | CN(C)c1cn[c]nc1 + [CH]1CC1 | 4.930 |
| C-H | [CH2]N(C)c1cnc(C2CC2)nc1 + [H] | 3.930 |
| C-H | CN(C)c1[c]nc(C2CC2)nc1 + [H] | 4.496 |
| C-H | CN(C)c1cnc([C]2CC2)nc1 + [H] | 4.412 |
| C-H | CN(C)c1cnc(C2[CH]C2)nc1 + [H] | 4.718 |

**CN(C)c1cnc(C=O)nc1**

| bond | radicals formed | bond dissociation enthalpy (eV) |
| --- | --- | --- |
| C-N | [CH3] + C[N]c1cnc(C=O)nc1 | 3.146 |
| C-N | C[N]C + O=Cc1nc[c]cn1 | 4.260 |
| C-C | CN(C)c1cn[c]nc1 + [CH]=O | 4.081 |
| C-H | [CH2]N(C)c1cnc(C=O)nc1 + [H] | 3.937 |
| C-H | CN(C)c1[c]nc(C=O)nc1 + [H] | 4.499 |
| C-H | CN(C)c1cnc([C]=O)nc1 + [H] | 4.004 |